Electron affinities of radicals, calculated (gas phase, 298.15 K, from a machine-learned potential, ±0.5 kcal/mol)

radical: anion, electron affinity (kcal/mol)
C[C](C(=O)NCCl)C(C)(C)C: C[C-](C(=O)NCCl)C(C)(C)C, 43.8
CC(C(=O)[N]CCl)C(C)(C)C: CC(C(=O)[N-]CCl)C(C)(C)C, 77.7